**Reaction thermochemistry (computed, gas phase, 298.15 K, machine-learned potential, ±3 kJ/mol)**

| reaction | ΔH (kJ/mol) | ΔG (kJ/mol) | log10 K |
| --- | --- | --- | --- |
| c1ccc(C2CNCCO2)cc1 + ClCl (chlorine) = ClC1NCCOC1c1ccccc1 + Cl (hydrogen chloride) | -130 | -127 | 22.3 |